Calculated reaction enthalpies from bond strengths (isolated molecules, 298.15 K, bond dissociation enthalpies in kcal/mol, from a machine-learned potential, ±0.6 kcal/mol):

C[Si](C)(C)OC=Cc1ccc(Cl)cc1 + [H][H] (hydrogen) → Clc1ccccc1 (chlorobenzene) + C=CO[Si](C)(C)C; broken C-C in C[Si](C)(C)OC=Cc1ccc(Cl)cc1 119.0, H-H in [H][H] (hydrogen) 104.1; formed C-H in Clc1ccccc1 (chlorobenzene) 113.4, C-H in C=CO[Si](C)(C)C 112.4; ΔH 223.1 - 225.8 = -2.7 kcal/mol

C[Si](C)(C)OC=Cc1ccc(F)cc1 + CCl (chloromethane) → CF (fluoromethane) + C[Si](C)(C)OC=Cc1ccc(Cl)cc1; broken F-C in C[Si](C)(C)OC=Cc1ccc(F)cc1 126.9, C-Cl in CCl (chloromethane) 83.6; formed F-C in CF (fluoromethane) 110.3, C-Cl in C[Si](C)(C)OC=Cc1ccc(Cl)cc1 97.5; ΔH 210.5 - 207.8 = 2.7 kcal/mol

C[Si](C)(C)OC=Cc1ccncc1 + Cl (hydrogen chloride) → Clc1ccncc1 + C=CO[Si](C)(C)C; broken C-C in C[Si](C)(C)OC=Cc1ccncc1 118.2, Cl-H in Cl (hydrogen chloride) 103.0; formed C-Cl in Clc1ccncc1 96.0, C-H in C=CO[Si](C)(C)C 112.4; ΔH 221.2 - 208.4 = 12.8 kcal/mol

C=C(C)C=CP + ClCl (chlorine) → C=C(C=CP)CCl + Cl (hydrogen chloride); broken C-H in C=C(C)C=CP 90.9, Cl-Cl in ClCl (chlorine) 57.8; formed C-Cl in C=C(C=CP)CCl 72.2, H-Cl in Cl (hydrogen chloride) 103.0; ΔH 148.7 - 175.2 = -26.5 kcal/mol